**Conformers (computed, gas phase, atoms numbered as in the SMILES, hydrogens last, from a machine-learned potential, ±0.1 kcal/mol)**

**CS(=O)(=O)C#CCc1ccc(N)cc1**

conformer  shape                                    relative energy (kcal/mol)
1          C6-C7-C8-C9 -61°; C10-C11-N12-H22 -158°  0.00
2          C6-C7-C8-C9 90°; C10-C11-N12-H22 157°    0.06
3          C6-C7-C8-C9 102°; C10-C11-N12-H22 -157°  0.17
4          C6-C7-C8-C9 77°; C10-C11-N12-H22 -156°   0.37
5          C6-C7-C8-C9 -68°; C10-C11-N12-H22 27°    0.38

**CS(=O)(=O)C#CCc1cccs1**

conformer  shape             relative energy (kcal/mol)
1          C6-C7-C8-C9 -4°   0.00
2          C6-C7-C8-C9 16°   0.12
3          C6-C7-C8-C9 120°  0.29
4          C6-C7-C8-C9 116°  0.68
5          C6-C7-C8-C9 92°   0.75

**CS(=O)(=O)CC#CB(O)O**

conformer  shape                                                     relative energy (kcal/mol)
1          C1-S2-C5-C6 61°; C7-B8-O9-H16 -180°; C7-B8-O10-H17 1°     0.00
2          C1-S2-C5-C6 57°; C7-B8-O9-H16 -1°; C7-B8-O10-H17 179°     0.15
3          C1-S2-C5-C6 55°; C7-B8-O9-H16 179°; C7-B8-O10-H17 -180°   3.91
4          C1-S2-C5-C6 57°; C7-B8-O9-H16 -180°; C7-B8-O10-H17 -180°  4.45